## Computed bond dissociation enthalpy by substituent (gas phase, 298.15 K, ±0.5 kcal/mol)

substituent      molecule                product                         bond dissociation enthalpy (kcal/mol)
H                C=Cc1cccnc1             C=Cc1[c]nccc1 + [H]             106.3
hydroxymethyl    C=Cc1cncc(CO)c1         C=Cc1[c]ncc(CO)c1 + [H]         106.4
methyl           C=Cc1cncc(C)c1          C=Cc1[c]ncc(C)c1 + [H]          106.4
benzyl           C=Cc1cncc(Cc2ccccc2)c1  C=Cc1[c]ncc(Cc2ccccc2)c1 + [H]  106.5
formyl           C=Cc1cncc(C=O)c1        C=Cc1[c]ncc(C=O)c1 + [H]        106.6
methoxycarbonyl  C=Cc1cncc(C(=O)OC)c1    C=Cc1[c]ncc(C(=O)OC)c1 + [H]    106.6
ethynyl          C#Cc1cncc(C=C)c1        C#Cc1cn[c]c(C=C)c1 + [H]        106.7
carbamoyl        C=Cc1cncc(C(N)=O)c1     C=Cc1[c]ncc(C(N)=O)c1 + [H]     106.8
carboxy          C=Cc1cncc(C(=O)O)c1     C=Cc1[c]ncc(C(=O)O)c1 + [H]     106.9
mercapto         C=Cc1cncc(S)c1          C=Cc1[c]ncc(S)c1 + [H]          107.1
chloro           C=Cc1cncc(Cl)c1         C=Cc1[c]ncc(Cl)c1 + [H]         107.2
dimethylamino    C=Cc1cncc(N(C)C)c1      C=Cc1[c]ncc(N(C)C)c1 + [H]      107.3